# Computed bond dissociation enthalpies of CCCCCCCSC (isolated molecules, 298.15 K, from a machine-learned potential, ±2 kJ/mol)

bond	radicals formed	bond dissociation enthalpy (kJ/mol)
C-S	[CH2]CCCCCC + C[S]	302
C-S	CCCCCCC[S] + [CH3] (methyl radical)	303
C-C	[CH2]CCCCC + [CH2]SC	338
C-C	[CH2]CCCC + [CH2]CSC	365
C-C	[CH2]C (ethyl radical) + [CH2]CCCCSC	368
C-C	[CH2]CCC + [CH2]CCSC	369
C-C	[CH2]CC + [CH2]CCCSC	369
C-C	[CH3] (methyl radical) + [CH2]CCCCCSC	372
C-H	[CH2]SCCCCCCC + [H] (hydrogen atom)	387
C-H	CCCCCC[CH]SC + [H] (hydrogen atom)	387
C-H	CCCCC[CH]CSC + [H] (hydrogen atom)	406
C-H	C[CH]CCCCCSC + [H] (hydrogen atom)	410
C-H	CCC[CH]CCCSC + [H] (hydrogen atom)	411
C-H	CC[CH]CCCCSC + [H] (hydrogen atom)	412
C-H	CCCC[CH]CCSC + [H] (hydrogen atom)	412
C-H	[CH2]CCCCCCSC + [H] (hydrogen atom)	422